**Conformers (calculated, gas phase, atoms numbered as in the SMILES, hydrogens last, ±0.4 kJ/mol)**

**Fc1cc(/C=C\c2ccnnc2)ccn1**

conformer,shape,ΔE (kJ/mol)
1,C3-C4-C5-C6 -139°; C5-C6-C7-C8 41°,0.00
2,C3-C4-C5-C6 142°; C5-C6-C7-C8 142°,0.77

**C=C[C@@H](C#CC)OC(=O)CCC**

conformer,shape,ΔE (kJ/mol)
1,C1-C2-C3-C4 5°; C2-C3-O7-C8 154°; C3-O7-C8-O9 -4°; O7-C8-C10-C11 160°; C8-C10-C11-C12 -69°,0.00
2,C1-C2-C3-C4 5°; C2-C3-O7-C8 154°; C3-O7-C8-O9 -2°; O7-C8-C10-C11 -163°; C8-C10-C11-C12 68°,0.05
3,C1-C2-C3-C4 130°; C2-C3-O7-C8 88°; C3-O7-C8-O9 2°; O7-C8-C10-C11 166°; C8-C10-C11-C12 -69°,0.46
4,C1-C2-C3-C4 1°; C2-C3-O7-C8 82°; C3-O7-C8-O9 0°; O7-C8-C10-C11 -176°; C8-C10-C11-C12 -179°,0.63
5,C1-C2-C3-C4 0°; C2-C3-O7-C8 82°; C3-O7-C8-O9 -1°; O7-C8-C10-C11 -177°; C8-C10-C11-C12 -179°,0.64